**Computed bonds broken and formed (gas phase, 298.15 K, bond dissociation enthalpies in kJ/mol, from a machine-learned potential, ±2 kJ/mol)**

Fc1ccc(S)nn1 + chloromethane (CCl) -> CSc1ccc(F)nn1 + hydrogen chloride (Cl)
Broken: S-H in Fc1ccc(S)nn1 363.3, C-Cl in chloromethane (CCl) 349.7
Formed: S-C in CSc1ccc(F)nn1 314.2, H-Cl in hydrogen chloride (Cl) 431.1
ΔH = 713.0 - 745.3 = -32.3 kJ/mol